# Proton affinities (calculated, gas phase, 298.15 K, from a machine-learned potential, ±0.6 kcal/mol)

## COC(O)(CC1CC1)P(C)C

ion formed	atom	proton affinity (kcal/mol)
COC(O)(CC1CC1)[PH+](C)C	P	231.7
C[OH+]C(O)(CC1CC1)P(C)C	O	205.5

## CC(=O)NC1CN(C(F)(F)F)CCO1

ion formed	atom	proton affinity (kcal/mol)
CC(=O)NC1C[NH+](C(F)(F)F)CCO1	N	217.9
CC(=[OH+])NC1CN(C(F)(F)F)CCO1	O	213.7